Bond dissociation enthalpy by substituent, calculated (gas phase, 298.15 K, machine-learned potential, ±1.9 kJ/mol)

substituent: molecule, product, bond dissociation enthalpy (kJ/mol)
- chloro: CC(C)(Cl)CC#N, CC(C)(Cl)[CH]C#N + [H], 394.6
- methoxy: COC(C)(C)CC#N, COC(C)(C)[CH]C#N + [H], 393.0
- methoxycarbonyl: COC(=O)C(C)(C)CC#N, COC(=O)C(C)(C)[CH]C#N + [H], 394.5
- vinyl: C=CC(C)(C)CC#N, C=CC(C)(C)[CH]C#N + [H], 393.1
- cyclopropyl: CC(C)(CC#N)C1CC1, CC(C)([CH]C#N)C1CC1 + [H], 393.8
- carboxy: CC(C)(CC#N)C(=O)O, CC(C)([CH]C#N)C(=O)O + [H], 394.9
- trifluoromethyl: CC(C)(CC#N)C(F)(F)F, CC(C)([CH]C#N)C(F)(F)F + [H], 396.1
- nitro: CC(C)(CC#N)[N+](=O)[O-], CC(C)([CH]C#N)[N+](=O)[O-] + [H], 397.7

- trifluoromethyl: OCc1ccc2c(C(F)(F)F)c[nH]c2c1, OCc1c[c]c2c(C(F)(F)F)c[nH]c2c1 + [H], 477.1
- ethyl: CCc1c[nH]c2cc(CO)ccc12, CCc1c[nH]c2cc(CO)c[c]c12 + [H], 471.6
- hydroxymethyl: OCc1ccc2c(CO)c[nH]c2c1, OCc1c[c]c2c(CO)c[nH]c2c1 + [H], 472.4
- methoxycarbonyl: COC(=O)c1c[nH]c2cc(CO)ccc12, COC(=O)c1c[nH]c2cc(CO)c[c]c12 + [H], 477.6
- amino: Nc1c[nH]c2cc(CO)ccc12, Nc1c[nH]c2cc(CO)c[c]c12 + [H], 472.5
- methylsulfonyl: CS(=O)(=O)c1c[nH]c2cc(CO)ccc12, CS(=O)(=O)c1c[nH]c2cc(CO)c[c]c12 + [H], 478.9
- phenyl: OCc1ccc2c(-c3ccccc3)c[nH]c2c1, OCc1c[c]c2c(-c3ccccc3)c[nH]c2c1 + [H], 470.5
- isopropyl: CC(C)c1c[nH]c2cc(CO)ccc12, CC(C)c1c[nH]c2cc(CO)c[c]c12 + [H], 469.2

- nitro: O=[N+]([O-])c1ccc[nH]1, O=[N+]([O-])C1=CC=C[N]1 + [H], 418.5
- methoxycarbonyl: COC(=O)c1ccc[nH]1, COC(=O)C1=CC=C[N]1 + [H], 421.1
- bromo: Brc1ccc[nH]1, BrC1=CC=C[N]1 + [H], 378.9
- trifluoromethyl: FC(F)(F)c1ccc[nH]1, FC(F)(F)C1=CC=C[N]1 + [H], 406.8
- H: c1cc[nH]c1 (pyrrole), C1=C[N]C=C1 + [H], 397.7
- hydroxymethyl: OCc1ccc[nH]1, OCC1=CC=C[N]1 + [H], 382.8
- ethyl: CCc1ccc[nH]1, CCC1=CC=C[N]1 + [H], 383.2
- fluoro: Fc1ccc[nH]1, FC1=CC=C[N]1 + [H], 359.9